## Calculated bond strengths (gas phase, 298.15 K, some bonds left out, ±0.019 eV)

### CC(=O)CC1CS1

bond: radicals formed | bond dissociation enthalpy (eV)
C-C: [CH3] + O=[C]CC1CS1 | 3.673
C-C: [CH2]C(C)=O + [CH]1CS1 | 3.755
C-H: CC(=O)[CH]C1CS1 + [H] | 3.860
C-H: [CH2]C(=O)CC1CS1 + [H] | 4.183
C-H: CC(=O)C[C]1CS1 + [H] | 4.330
C-H: CC(=O)CC1[CH]S1 + [H] | 4.403

### CC(=O)OC1CS1

C-O: CC([O])=O + [CH]1CS1 | 3.874
C-C: [CH3] + O=[C]OC1CS1 | 4.128
C-H: [CH2]C(=O)OC1CS1 + [H] | 4.270
C-H: CC(=O)OC1[CH]S1 + [H] | 4.317
C-H: CC(=O)O[C]1CS1 + [H] | 4.431

### COC(=O)C1CS1

C-O: [CH3] + [O]C(=O)C1CS1 | 3.842
C-C: CO[C]=O + [CH]1CS1 | 4.092
C-H: COC(=O)[C]1CS1 + [H] | 4.244
C-H: [CH2]OC(=O)C1CS1 + [H] | 4.320
C-O: C[O] + O=[C]C1CS1 | 4.350
C-H: COC(=O)C1[CH]S1 + [H] | 4.421

### COC1CS1

C-O: C[O] + [CH]1CS1 | 3.895
C-H: [CH2]OC1CS1 + [H] | 4.253
C-H: CO[C]1CS1 + [H] | 4.284
C-H: COC1[CH]S1 + [H] | 4.296

### CS(=O)(=O)C1CS1

C-S: C[S](=O)=O + [CH]1CS1 | 3.114
C-S: [CH3] + O=[S](=O)C1CS1 | 3.195
C-H: CS(=O)(=O)[C]1CS1 + [H] | 4.380
C-H: CS(=O)(=O)C1[CH]S1 + [H] | 4.447
C-H: [CH2]S(=O)(=O)C1CS1 + [H] | 4.542

### CS(=O)C1CS1

C-S: [CH3] + O=[S]C1CS1 | 2.402
C-S: C[S]=O + [CH]1CS1 | 2.406
C-H: CS(=O)[C]1CS1 + [H] | 4.313
C-H: CS(=O)C1[CH]S1 + [H] | 4.416
C-H: [CH2]S(=O)C1CS1 + [H] | 4.417